## Conformers, calculated (gas phase, atoms numbered as in the SMILES, hydrogens last, from a machine-learned potential, ±0.1 kcal/mol)

### C=CCc1c(C)ncnc1C(=O)O[C@@H]1[C@H](C)CCN1C(F)(F)F

| conformer | shape | relative energy (kcal/mol) |
| --- | --- | --- |
| 1 | C1-C2-C3-C4 3°; C2-C3-C4-C5 95°; N9-C10-C11-O12 127°; C10-C11-O13-C14 178°; C11-O13-C14-C15 -100° | 0.00 |
| 2 | C1-C2-C3-C4 117°; C2-C3-C4-C5 102°; N9-C10-C11-O12 128°; C10-C11-O13-C14 174°; C11-O13-C14-C15 -101° | 0.22 |
| 3 | C1-C2-C3-C4 -5°; C2-C3-C4-C5 -82°; N9-C10-C11-O12 136°; C10-C11-O13-C14 177°; C11-O13-C14-C15 -104° | 0.73 |
| 4 | C1-C2-C3-C4 -4°; C2-C3-C4-C5 -81°; N9-C10-C11-O12 140°; C10-C11-O13-C14 175°; C11-O13-C14-C15 -99° | 0.78 |
| 5 | C1-C2-C3-C4 -120°; C2-C3-C4-C5 87°; N9-C10-C11-O12 -147°; C10-C11-O13-C14 -175°; C11-O13-C14-C15 -150° | 1.68 |

### C=CCc1c(S(N)(=O)=O)cc([C@@H](CCO)Oc2nnsn2)nc1Br

| conformer | shape | relative energy (kcal/mol) |
| --- | --- | --- |
| 1 | C1-C2-C3-C4 -7°; C2-C3-C4-C5 99°; C4-C5-S6-N7 -178°; C5-S6-N7-H30 115°; C10-C11-C12-C13 -103° | 0.00 |
| 2 | C1-C2-C3-C4 -125°; C2-C3-C4-C5 -97°; C4-C5-S6-N7 63°; C5-S6-N7-H30 109°; C10-C11-C12-C13 125° | 0.05 |
| 3 | C1-C2-C3-C4 -125°; C2-C3-C4-C5 -98°; C4-C5-S6-N7 62°; C5-S6-N7-H30 -124°; C10-C11-C12-C13 -105° | 0.47 |
| 4 | C1-C2-C3-C4 119°; C2-C3-C4-C5 93°; C4-C5-S6-N7 67°; C5-S6-N7-H30 103°; C10-C11-C12-C13 118° | 0.74 |
| 5 | C1-C2-C3-C4 129°; C2-C3-C4-C5 -85°; C4-C5-S6-N7 78°; C5-S6-N7-H30 134°; C10-C11-C12-C13 111° | 2.91 |

### C=CCc1cc(C(C)=O)c(C(=O)O)c(C=C)c1/N=N/c1nnns1

| conformer | shape | relative energy (kcal/mol) |
| --- | --- | --- |
| 1 | C1-C2-C3-C4 -117°; C2-C3-C4-C5 102°; C5-C6-C7-C8 -149°; C6-C10-C11-O12 65°; C10-C11-O13-H34 -177° | 0.00 |
| 2 | C1-C2-C3-C4 122°; C2-C3-C4-C5 101°; C5-C6-C7-C8 -151°; C6-C10-C11-O12 -107°; C10-C11-O13-H34 178° | 0.45 |
| 3 | C1-C2-C3-C4 117°; C2-C3-C4-C5 -14°; C5-C6-C7-C8 149°; C6-C10-C11-O12 -65°; C10-C11-O13-H34 177° | 1.11 |
| 4 | C1-C2-C3-C4 1°; C2-C3-C4-C5 95°; C5-C6-C7-C8 134°; C6-C10-C11-O12 123°; C10-C11-O13-H34 179° | 1.32 |
| 5 | C1-C2-C3-C4 -116°; C2-C3-C4-C5 -97°; C5-C6-C7-C8 18°; C6-C10-C11-O12 83°; C10-C11-O13-H34 180° | 2.05 |

### C=CCc1ccc(C(C)=O)c(Sc2cnns2)c1C(F)(F)OCC

| conformer | shape | relative energy (kcal/mol) |
| --- | --- | --- |
| 1 | C1-C2-C3-C4 -1°; C2-C3-C4-C5 100°; C6-C7-C8-C9 -57°; C7-C11-S12-C13 -58°; C11-S12-C13-C14 129° | 0.00 |
| 2 | C1-C2-C3-C4 121°; C2-C3-C4-C5 -29°; C6-C7-C8-C9 101°; C7-C11-S12-C13 116°; C11-S12-C13-C14 160° | 0.87 |
| 3 | C1-C2-C3-C4 117°; C2-C3-C4-C5 -6°; C6-C7-C8-C9 -56°; C7-C11-S12-C13 -57°; C11-S12-C13-C14 129° | 1.15 |
| 4 | C1-C2-C3-C4 120°; C2-C3-C4-C5 -18°; C6-C7-C8-C9 54°; C7-C11-S12-C13 56°; C11-S12-C13-C14 46° | 1.31 |
| 5 | C1-C2-C3-C4 -127°; C2-C3-C4-C5 -101°; C6-C7-C8-C9 97°; C7-C11-S12-C13 -83°; C11-S12-C13-C14 7° | 2.08 |

### C=CCc1cccc(N(C)[C@@H]2SCC[C@H](C(O)(F)F)[C@H]2F)c1NO

| conformer | shape | relative energy (kcal/mol) |
| --- | --- | --- |
| 1 | C1-C2-C3-C4 -121°; C2-C3-C4-C5 82°; C7-C8-N9-C10 47°; C8-N9-C11-S12 51°; C14-C15-C16-O17 172°; N9 on C11 equatorial; C16 on C15 equatorial; F21 on C20 equatorial | 0.00 |
| 2 | C1-C2-C3-C4 -119°; C2-C3-C4-C5 25°; C7-C8-N9-C10 49°; C8-N9-C11-S12 63°; C14-C15-C16-O17 -72° | 0.30 |
| 3 | C1-C2-C3-C4 -4°; C2-C3-C4-C5 84°; C7-C8-N9-C10 60°; C8-N9-C11-S12 74°; C14-C15-C16-O17 -73° | 1.23 |
| 4 | C1-C2-C3-C4 121°; C2-C3-C4-C5 76°; C7-C8-N9-C10 60°; C8-N9-C11-S12 73°; C14-C15-C16-O17 46° | 2.50 |
| 5 | C1-C2-C3-C4 -4°; C2-C3-C4-C5 117°; C7-C8-N9-C10 62°; C8-N9-C11-S12 -48°; C14-C15-C16-O17 -175°; N9 on C11 axial; C16 on C15 axial; F21 on C20 axial | 2.82 |

### C=CCc1ccn(C#N)n1

| conformer | shape | relative energy (kcal/mol) |
| --- | --- | --- |
| 1 | C1-C2-C3-C4 -120°; C2-C3-C4-C5 56° | 0.00 |
| 2 | C1-C2-C3-C4 6°; C2-C3-C4-C5 72° | 0.45 |
| 3 | C1-C2-C3-C4 121°; C2-C3-C4-C5 64° | 0.87 |

17
C=CCc1ccn(C#N)n1 conformer 1, 0.00 kcal/mol
C 0.7177 -3.0177 0.6949
C -0.2056 -2.0865 0.4657
C -0.2388 -1.2200 -0.7586
C -0.1283 0.2312 -0.4149
C 0.8987 0.8723 0.3341
C 0.5471 2.1877 0.3762
N -0.6316 2.2888 -0.3170
C -1.3488 3.4054 -0.5287
N -1.9406 4.3875 -0.6919
N -1.0562 1.0846 -0.8061
H 0.6980 -3.6200 1.5910
H 1.5117 -3.2058 -0.0161
H -0.9901 -1.9170 1.1947
H -1.1741 -1.3586 -1.3014
H 0.5786 -1.5009 -1.4248
H 1.7628 0.4145 0.7803
H 0.9994 3.0547 0.8226

17
C=CCc1ccn(C#N)n1 conformer 2, 0.45 kcal/mol
C 0.0333 -0.7856 -2.3729
C 0.7687 -1.5679 -1.5863
C 1.0178 -1.3595 -0.1171
C 0.2379 -0.2438 0.4897
C -1.1570 -0.2022 0.7718
C -1.3805 1.0267 1.3155
N -0.1638 1.6586 1.3380
C 0.0939 2.8916 1.8063
N 0.2760 3.9587 2.2180
N 0.8395 0.8808 0.8308
H -0.4688 0.0947 -1.9955
H -0.0755 -1.0083 -3.4239
H 1.2589 -2.4349 -2.0136
H 0.7866 -2.2855 0.4148
H 2.0786 -1.1644 0.0459
H -1.8823 -0.9751 0.5931
H -2.2633 1.5160 1.6855

17
C=CCc1ccn(C#N)n1 conformer 3, 0.87 kcal/mol
C 2.1569 -0.5027 -2.2471
C 1.2356 0.3111 -1.7378
C -0.1797 -0.1043 -1.4532
C -0.5355 0.0649 -0.0108
C -0.6055 1.2737 0.7387
C -0.9507 0.8970 2.0017
N -1.0712 -0.4676 1.9713
C -1.3972 -1.2694 2.9991
N -1.6803 -1.9272 3.9095
N -0.8157 -0.9886 0.7327
H 1.9239 -1.5317 -2.4858
H 3.1640 -0.1617 -2.4369
H 1.4992 1.3363 -1.5021
H -0.8657 0.4975 -2.0542
H -0.3264 -1.1483 -1.7240
H -0.4277 2.2747 0.3894
H -1.1241 1.4462 2.9094